## Conformers (computed, gas phase, atoms numbered as in the SMILES, hydrogens last, ±0.1 kcal/mol)

### CN[C@@]1(Cl)CCC[C@@H]1[C@H](N[C@@H]1CC[C@H]1OC)B(O)OC(C)C

conformer: shape | ΔE (kcal/mol)
1: C1-N2-C3-Cl4 63°; C7-C8-C9-N10 -59°; C8-C9-N10-C11 162°; C9-N10-C11-C12 -78°; C13-C14-O15-C16 -74° | 0.00
2: C1-N2-C3-Cl4 -61°; C7-C8-C9-N10 -56°; C8-C9-N10-C11 164°; C9-N10-C11-C12 -61°; C13-C14-O15-C16 -73° | 1.72
3: C1-N2-C3-Cl4 -75°; C7-C8-C9-N10 58°; C8-C9-N10-C11 172°; C9-N10-C11-C12 -70°; C13-C14-O15-C16 173° | 2.35
4: C1-N2-C3-Cl4 80°; C7-C8-C9-N10 -78°; C8-C9-N10-C11 -172°; C9-N10-C11-C12 -68°; C13-C14-O15-C16 176° | 5.03

### C[Si](C)(C)Cc1c(F)nnc(Cl)c1B(O)OB(O)O

1: C1-Si2-C5-C6 -174°; Si2-C5-C6-C7 87°; C11-C13-B14-O15 125°; C13-B14-O15-H31 179°; C13-B14-O16-B17 -179°; hydrogen bond O15-H···O19 1.96 Å | 0.00
2: C1-Si2-C5-C6 -100°; Si2-C5-C6-C7 79°; C11-C13-B14-O15 -100°; C13-B14-O15-H31 -180°; C13-B14-O16-B17 -5° | 3.19
3: C1-Si2-C5-C6 -158°; Si2-C5-C6-C7 -78°; C11-C13-B14-O15 94°; C13-B14-O15-H31 -178°; C13-B14-O16-B17 1° | 4.64
4: C1-Si2-C5-C6 -18°; Si2-C5-C6-C7 -79°; C11-C13-B14-O15 -69°; C13-B14-O15-H31 179°; C13-B14-O16-B17 -179°; hydrogen bond O15-H···O19 2.00 Å | 5.48
5: C1-Si2-C5-C6 64°; Si2-C5-C6-C7 80°; C11-C13-B14-O15 101°; C13-B14-O15-H31 -4°; C13-B14-O16-B17 12° | 7.54

### CC(C)c1cc(C#N)nc(C=O)c1

1: C1-C2-C4-C5 -118°; N9-C10-C11-O12 180° | 0.00
2: C1-C2-C4-C5 62°; N9-C10-C11-O12 180° | 0.04
3: C1-C2-C4-C5 -118°; N9-C10-C11-O12 0° | 4.78

### N#CC/C=C/c1cccc(Oc2ccccc2)c1

1: C2-C3-C4-C5 0°; C4-C5-C6-C7 165°; C9-C10-O11-C12 -154°; C10-O11-C12-C13 51° | 0.00
2: C2-C3-C4-C5 0°; C4-C5-C6-C7 -174°; C9-C10-O11-C12 150°; C10-O11-C12-C13 -47° | 0.01
3: C2-C3-C4-C5 -2°; C4-C5-C6-C7 167°; C9-C10-O11-C12 139°; C10-O11-C12-C13 150° | 0.17
4: C2-C3-C4-C5 1°; C4-C5-C6-C7 -165°; C9-C10-O11-C12 -45°; C10-O11-C12-C13 -35° | 0.20
5: C2-C3-C4-C5 0°; C4-C5-C6-C7 -11°; C9-C10-O11-C12 32°; C10-O11-C12-C13 -135° | 0.42

### N#CC/C=C\c1cccc(Oc2ccccc2)c1

1: C2-C3-C4-C5 -104°; C4-C5-C6-C7 -143°; C9-C10-O11-C12 169°; C10-O11-C12-C13 102° | 0.00
2: C2-C3-C4-C5 141°; C4-C5-C6-C7 -142°; C9-C10-O11-C12 152°; C10-O11-C12-C13 130° | 0.33
3: C2-C3-C4-C5 103°; C4-C5-C6-C7 -44°; C9-C10-O11-C12 42°; C10-O11-C12-C13 -146° | 0.93
4: C2-C3-C4-C5 -141°; C4-C5-C6-C7 140°; C9-C10-O11-C12 150°; C10-O11-C12-C13 -47° | 1.16
5: C2-C3-C4-C5 139°; C4-C5-C6-C7 42°; C9-C10-O11-C12 -150°; C10-O11-C12-C13 -136° | 1.30

### O=C(C/N=N/[C@@H]1C[C@H]2CCCC[C@@H]21)Nc1cccc(C(=O)CO)n1

1: O1-C2-C3-N4 122°; C2-C3-N4-N5 81°; N4-N5-C6-C7 -132°; O1-C2-N14-C15 -2°; C2-N14-C15-C16 0°; C7 on C8 equatorial; C6 on C13 equatorial; hydrogen bond N14-H···N5 2.23 Å; hydrogen bond O23-H···O21 2.02 Å | 0.00
2: O1-C2-C3-N4 -101°; C2-C3-N4-N5 0°; N4-N5-C6-C7 -138°; O1-C2-N14-C15 24°; C2-N14-C15-C16 -22°; C7 on C8 equatorial; C6 on C13 equatorial; hydrogen bond O23-H···O21 2.02 Å | 1.57
3: O1-C2-C3-N4 -170°; C2-C3-N4-N5 120°; N4-N5-C6-C7 -153°; O1-C2-N14-C15 5°; C2-N14-C15-C16 -8°; C7 on C8 equatorial; C6 on C13 equatorial; hydrogen bond N14-H···N4 2.10 Å; hydrogen bond O23-H···N24 2.01 Å | 2.68
4: O1-C2-C3-N4 -174°; C2-C3-N4-N5 115°; N4-N5-C6-C7 -157°; O1-C2-N14-C15 5°; C2-N14-C15-C16 -7°; hydrogen bond O23-H···O21 2.02 Å | 4.75
5: O1-C2-C3-N4 119°; C2-C3-N4-N5 -145°; N4-N5-C6-C7 -136°; O1-C2-N14-C15 176°; C2-N14-C15-C16 167°; C7 on C8 equatorial; C6 on C13 equatorial; hydrogen bond O23-H···O21 2.02 Å | 6.45